Relaxed molecules: calculated positions (Å); atoms in no particular order

atom x y z
H1 1.097 -0.137 -1.367
C2 0.964 -1.593 1.033
O3 -0.958 -2.700 1.944
H4 0.056 2.344 0.085
H5 -1.597 0.089 0.057
C6 0.488 0.333 -0.591
H7 0.759 -2.189 0.147
H8 1.938 -1.854 1.450
H9 1.003 2.369 -1.413
H10 -1.287 -0.815 -1.437
H11 -1.934 2.067 -1.417
O12 1.310 0.680 1.625
H13 0.003 -1.280 3.003
C14 -1.060 1.442 -1.583
C15 -1.023 0.073 -0.870
H16 -0.901 1.329 -2.654
C17 0.981 -0.097 0.755
C18 -0.082 -1.886 2.085
C19 0.246 1.827 -0.854

Bonds of each atom but hydrogen, with their lengths:
C2: H7 1.087, H8 1.091, C17 1.522, C18 1.512
O3: C18 1.204
C6: H1 1.093, C15 1.558, C17 1.497, C19 1.536
O12: C17 1.212
C14: H11 1.087, C15 1.544, H16 1.089, C19 1.544
C15: H5 1.090, C6 1.558, H10 1.086, C14 1.544
C17: C2 1.522, C6 1.497, O12 1.212
C18: C2 1.512, O3 1.204, H13 1.103
C19: H4 1.089, C6 1.536, H9 1.086, C14 1.544

Double bonds: O3=C18, O12=C17

SMILES: O=CCC(=O)C1CCC1

Atoms in the order of the SMILES: O3, C18, C2, C17, O12, C6, C15, C14, C19


atom x y z
H1 1.317 -1.992 -2.288
H2 -2.964 -0.930 1.969
O3 -2.092 0.686 2.796
C4 -1.517 -0.098 0.634
H5 -0.029 -0.853 -2.847
O6 -0.321 1.805 1.306
C7 -0.542 0.952 0.437
H8 -1.679 -0.838 -0.133
H9 0.878 1.850 -0.837
H10 -0.502 1.122 -1.682
C11 2.071 -0.573 -0.089
H12 -1.398 1.331 2.511
C13 1.002 -0.282 -1.098
H14 1.645 -0.658 0.913
C15 -2.224 -0.161 1.789
C16 0.217 0.984 -0.872
H17 2.592 -1.499 -0.322
H18 2.798 0.240 -0.055
C19 0.748 -1.086 -2.132

Bonds of each atom but hydrogen, with their lengths:
O3: H12 0.989, C15 1.322
C4: C7 1.446, H8 1.078, C15 1.356
O6: C7 1.238
C7: C4 1.446, O6 1.238, C16 1.513
C11: C13 1.499, H14 1.092, H17 1.088, H18 1.091
C13: C11 1.499, C16 1.507, C19 1.334
C15: H2 1.082, O3 1.322, C4 1.356
C16: C7 1.513, H9 1.090, H10 1.092, C13 1.507
C19: H1 1.081, H5 1.081, C13 1.334

Double bonds: C4=C15, O6=C7, C13=C19

C4=C15 Z: C7 and O3 on the same side

SMILES: C=C(C)CC(=O)/C=C\O

Atoms in the order of the SMILES: C19, C13, C11, C16, C7, O6, C4, C15, O3


atom x y z
H1 -2.589 -0.708 1.118
H2 -3.448 1.393 5.050
C3 2.717 0.814 -2.903
H4 3.361 0.653 -3.764
C5 -0.402 -1.344 -0.212
H6 -0.964 -2.249 -0.006
H7 1.070 -0.356 -3.735
C8 -1.673 0.643 2.522
H9 2.856 1.832 -2.541
C10 -2.725 0.499 3.581
C11 0.446 -1.251 -1.237
H12 3.410 0.025 -0.883
C13 1.220 0.472 -3.041
H14 1.030 0.763 -0.893
H15 0.551 -2.130 -1.860
O16 -3.469 -0.438 3.705
C17 2.784 -0.202 -1.744
O18 -2.751 1.565 4.405
H19 3.029 -1.200 -2.111
C20 1.249 -0.052 -1.581
H21 0.519 1.269 -3.281
O22 -0.609 -0.313 0.657
H23 -1.879 1.548 1.949
C24 -1.627 -0.562 1.614
H25 -0.708 0.796 3.005
H26 -1.400 -1.464 2.185

Bonds of each atom but hydrogen, with their lengths:
C3: H4 1.087, H9 1.089, C13 1.542, C17 1.543
C5: H6 1.085, C11 1.334, O22 1.364
C8: C10 1.500, H23 1.091, C24 1.510, H25 1.090
C10: C8 1.500, O16 1.203, O18 1.348
C11: C5 1.334, H15 1.082, C20 1.483
C13: C3 1.542, H7 1.091, C20 1.551, H21 1.088
O16: C10 1.203
C17: C3 1.543, H12 1.088, H19 1.091, C20 1.551
O18: H2 0.965, C10 1.348
C20: C11 1.483, C13 1.551, H14 1.089, C17 1.551
O22: C5 1.364, C24 1.419
C24: H1 1.092, C8 1.510, O22 1.419, H26 1.091

Double bonds: C5=C11, C10=O16

C5=C11 Z: O22 and C20 on the same side

SMILES: O=C(O)CCO/C=C\C1CCC1

Atoms in the order of the SMILES: O16, C10, O18, C8, C24, O22, C5, C11, C20, C13, C3, C17


atom x y z
C1 -0.804 -0.096 1.021
C2 2.891 1.197 -0.559
C3 1.854 -0.516 -1.534
C4 1.361 -0.332 -0.286
O5 1.987 0.704 0.330
H6 2.842 -1.812 1.228
C7 -2.708 1.438 0.909
H8 1.531 -1.268 -2.231
H9 -0.908 -2.462 0.116
H10 -2.266 2.037 1.707
O11 0.829 -1.579 1.697
H12 -3.358 0.690 1.367
C13 0.300 -1.024 0.510
C14 -1.624 0.776 0.054
H15 -2.956 0.610 -1.632
H16 -1.581 -0.500 -1.712
H17 -3.328 2.096 0.297
H18 -2.926 -0.831 -0.616
H19 1.788 -3.162 0.749
H20 -1.441 2.568 -1.126
H21 3.474 2.033 -0.221
C22 -2.305 -0.040 -1.043
H23 -0.336 0.554 1.763
C24 2.856 0.491 -1.715
H25 -0.253 2.459 0.175
O26 -0.175 -2.040 -0.340
H27 -1.490 -0.746 1.574
H28 -0.055 1.494 -1.290
C29 1.969 -2.405 1.509
H30 3.466 0.664 -2.585
H31 2.153 -2.884 2.466
C32 -0.785 1.885 -0.584

Bonds of each atom but hydrogen, with their lengths:
C1: C13 1.530, C14 1.539, H23 1.092, H27 1.095
C2: O5 1.360, H21 1.074, C24 1.355
C3: C4 1.354, H8 1.075, C24 1.432
C4: C3 1.354, O5 1.358, C13 1.496
O5: C2 1.360, C4 1.358
C7: H10 1.091, H12 1.092, C14 1.531, H17 1.092
O11: C13 1.413, C29 1.420
C13: C1 1.530, C4 1.496, O11 1.413, O26 1.407
C14: C1 1.539, C7 1.531, C22 1.527, C32 1.530
C22: C14 1.527, H15 1.092, H16 1.088, H18 1.093
C24: C2 1.355, C3 1.432, H30 1.077
O26: H9 0.961, C13 1.407
C29: H6 1.092, O11 1.420, H19 1.088, H31 1.086
C32: C14 1.530, H20 1.091, H25 1.090, H28 1.088

Aromatic bonds: C2:O5, C2:C24, C3:C4, C3:C24, C4:O5

SMILES: CO[C@@](O)(CC(C)(C)C)c1ccco1

Atoms in the order of the SMILES: C29, O11, C13, O26, C1, C14, C32, C7, C22, C4, C3, C24, C2, O5


atom x y z
C1 0.456 -0.373 -0.126
H2 3.147 0.089 -0.366
H3 -3.048 1.759 -1.960
N4 -1.012 0.234 1.736
C5 -1.430 1.474 1.120
H6 -3.095 1.744 2.470
H7 2.316 0.429 -1.886
H8 0.066 0.420 -0.753
H9 2.483 -1.919 1.030
C10 2.013 -2.343 0.141
H11 1.212 -3.011 0.460
C12 2.663 -0.369 -1.227
H13 -3.058 0.413 0.088
C14 1.491 -1.251 -0.785
H15 3.405 -0.958 -1.770
C16 -2.345 1.219 -0.049
H17 0.043 -2.556 -1.742
H18 -0.834 0.348 2.723
C19 -2.221 2.294 2.127
H20 -1.620 2.739 -1.315
C21 -0.012 -0.524 1.118
H22 2.761 -2.942 -0.379
H23 0.355 -1.321 1.751
H24 -2.526 3.235 1.685
Cl25 -1.253 2.686 3.581
H26 0.477 -1.140 -2.703
C27 0.867 -1.900 -2.024
H28 1.610 -2.489 -2.565
H29 -0.568 2.067 0.783
C30 -2.341 1.945 -1.164

Bonds of each atom but hydrogen, with their lengths:
C1: H8 1.084, C14 1.509, C21 1.338
N4: C5 1.446, H18 1.009, C21 1.399
C5: N4 1.446, C16 1.506, C19 1.521, H29 1.099
C10: H9 1.091, H11 1.091, C14 1.524, H22 1.090
C12: H2 1.089, H7 1.092, C14 1.532, H15 1.092
C14: C1 1.509, C10 1.524, C12 1.532, C27 1.532
C16: C5 1.506, H13 1.085, C30 1.331
C19: C5 1.521, H6 1.088, H24 1.083, Cl25 1.790
C21: C1 1.338, N4 1.399, H23 1.082
Cl25: C19 1.790
C27: C14 1.532, H17 1.090, H26 1.091, H28 1.092
C30: H3 1.081, C16 1.331, H20 1.083

Double bonds: C1=C21, C16=C30

C5 [C@@H]: H29, C19, N4 clockwise seen from C16
C21=C1 E: N4 and C14 on opposite sides

SMILES: C=C[C@@H](CCl)N/C=C/C(C)(C)C

Atoms in the order of the SMILES: C30, C16, C5, C19, Cl25, N4, C21, C1, C14, C27, C12, C10


atom x y z
H1 1.217 0.838 -1.715
N2 -3.082 1.185 0.546
H3 2.655 -1.051 -1.086
H4 -1.847 0.816 2.093
H5 2.235 -0.827 0.610
H6 0.285 -1.570 -1.626
H7 0.753 1.139 1.273
H8 -1.232 0.425 -0.930
H9 -0.218 -1.281 1.372
C10 -0.859 0.321 0.094
H11 -1.406 -1.763 0.172
N12 -4.075 1.531 0.101
F13 2.632 1.498 -0.465
C14 0.396 1.188 0.241
C15 1.503 0.704 -0.669
C16 -1.944 0.788 1.020
H17 0.865 -2.657 -0.381
C18 1.857 -0.742 -0.411
C19 -0.515 -1.154 0.326
H20 0.165 2.230 0.021
C21 0.618 -1.615 -0.584

Bonds of each atom but hydrogen, with their lengths:
N2: N12 1.142, C16 1.295
C10: H8 1.095, C14 1.532, C16 1.501, C19 1.532
N12: N2 1.142
F13: C15 1.395
C14: H7 1.093, C10 1.532, C15 1.513, H20 1.090
C15: H1 1.093, F13 1.395, C14 1.513, C18 1.511
C16: N2 1.295, H4 1.078, C10 1.501
C18: H3 1.090, H5 1.092, C15 1.511, C21 1.526
C19: H9 1.095, C10 1.532, H11 1.090, C21 1.525
C21: H6 1.095, H17 1.090, C18 1.526, C19 1.525

Double bonds: N2=N12, N2=C16

C15 [C@H]: H1, F13, C14 anticlockwise seen from C18

SMILES: [N-]=[N+]=C[C@@H]1CCC[C@H](F)C1

Atoms in the order of the SMILES: N12, N2, C16, C10, C19, C21, C18, C15, F13, C14